**Conformers of O=C(O)[C@H]1O[C@@H]1c1ccco1 (computed, isolated molecules, atoms numbered as in the SMILES, hydrogens last, from a machine-learned potential, ±0.004 eV)**

| conformer | shape | energy above the lowest (eV) |
| --- | --- | --- |
| 1 | O1-C2-O3-H12 -175°; O1-C2-C4-O5 176°; O5-C6-C7-C8 129°; hydrogen bond O3-H···O5 2.01 Å | 0.000 |
| 2 | O1-C2-O3-H12 -1°; O1-C2-C4-O5 -29°; O5-C6-C7-C8 132° | 0.008 |
| 3 | O1-C2-O3-H12 -1°; O1-C2-C4-O5 -26°; O5-C6-C7-C8 -7° | 0.036 |